Geometry, computed (gas phase, Å, at the energy minimum):

O=C(Nc1csnn1)N[C@]12CCNC[C@H]1C[C@@H]1CCCCS[C@H]1C2, C16H25N5OS2

Rotational constants (GHz): 0.268, 0.136, 0.115

49
O=C(Nc1csnn1)N[C@]12CCNC[C@H]1C[C@@H]1CCCCS[C@H]1C2 C16H25N5OS2
N 3.496 -1.697 -1.012
H 1.746 4.442 -0.336
C 3.650 -2.513 0.086
H 1.282 1.073 1.931
H -0.970 0.088 2.453
H -4.133 0.011 -2.754
H 2.772 2.279 0.176
H -2.166 0.643 0.385
H -1.146 2.513 0.791
H 1.312 3.663 1.828
C -3.608 -0.132 -1.810
C 2.733 -0.530 -1.205
C -0.009 0.806 -1.253
N 0.551 3.625 1.160
H -2.185 -2.331 0.214
H 0.274 3.675 -0.891
C -1.560 -0.267 0.414
N 2.857 -2.375 1.187
S -1.998 -0.777 -2.331
H -4.566 -1.903 1.040
H -0.651 1.688 -1.312
H -2.353 -1.675 1.831
C 4.569 -3.536 0.202
N 3.112 -3.223 2.133
C -2.484 -1.440 0.772
H -0.614 2.491 2.459
H 1.978 -0.731 0.654
H -3.494 0.856 -1.363
C -3.965 -1.142 0.537
C -4.406 -1.079 -0.920
O 2.813 0.027 -2.286
C 1.105 3.573 -0.189
H 0.468 0.691 -2.225
C 1.892 2.299 -0.473
H -4.203 -0.192 1.027
H 4.062 -1.895 -1.819
H 2.247 2.279 -1.503
H -5.456 -0.772 -0.947
H 5.310 -3.851 -0.511
C 1.081 1.027 -0.193
H 0.084 -1.002 1.583
N 1.982 -0.133 -0.161
C -0.261 2.447 1.428
S 4.344 -4.246 1.709
C 0.455 1.108 1.211
C -0.874 -0.412 -0.942
H -4.355 -2.077 -1.362
H -0.234 -1.298 -0.900
C -0.483 -0.070 1.487

O=C(Nc1csnn1)N[C@]12CCNC[C@H]1C[C@@H]1CCCCS[C@@H]1C2, C16H25N5OS2

Rotational constants (GHz): 0.337, 0.100, 0.086

49
O=C(Nc1csnn1)N[C@]12CCNC[C@H]1C[C@@H]1CCCCS[C@@H]1C2 C16H25N5OS2
C 1.233 -1.780 1.000
H -2.888 -2.194 1.052
H -0.243 -2.809 -0.174
N -2.812 -2.089 -1.024
C 1.707 -0.893 -0.153
H -0.247 -1.591 -2.042
C -0.920 -0.737 -1.951
C -1.355 2.235 -1.307
H -3.030 -0.351 -2.128
H 0.544 -1.398 3.003
C 4.242 -1.395 1.102
C 2.655 -1.704 3.120
N -1.512 1.147 -0.497
S 3.379 -0.199 0.051
H -2.807 3.228 -0.191
N -3.053 5.443 -1.121
C -1.166 -0.998 0.538
H 1.721 -1.503 -1.059
H -2.319 -2.971 -1.074
H -1.941 1.310 0.398
H 1.817 -2.704 0.970
H -0.695 4.402 -3.234
H -2.484 -1.741 -3.049
H 4.023 -2.411 0.772
C -0.684 -0.066 -0.591
N -2.127 3.317 -0.925
C 1.422 -1.164 2.395
S -1.945 6.522 -3.022
H -0.660 -0.032 -2.740
C -2.603 -1.477 0.280
N -3.050 6.556 -1.774
C -1.440 4.948 -2.687
H 2.630 -2.797 3.071
H 2.591 -1.444 4.178
O -0.631 2.273 -2.286
H 1.479 -0.075 2.336
H -3.296 -0.636 0.356
H 5.293 -1.213 0.879
C 0.787 0.307 -0.367
H 4.105 -0.143 2.820
C -2.166 4.524 -1.603
C -0.219 -2.181 0.720
H 0.841 0.946 0.519
H 4.791 -1.727 3.140
H -1.157 -0.418 1.472
H 1.136 0.904 -1.210
C 3.999 -1.207 2.596
H -0.586 -2.800 1.543
C -2.361 -1.214 -2.103

O=C(Nc1csnn1)N[C@]12CCNC[C@@H]1C[C@H]1CCCCS[C@H]1C2, C16H25N5OS2

Rotational constants (GHz): 0.282, 0.134, 0.117

49
O=C(Nc1csnn1)N[C@]12CCNC[C@@H]1C[C@H]1CCCCS[C@H]1C2 C16H25N5OS2
H 0.214 -4.266 3.145
H 0.349 0.442 -1.921
C -1.457 -0.415 0.570
H 1.770 -1.253 1.498
H 0.499 -1.837 -6.052
O -2.543 -0.737 -2.316
H 1.690 0.224 -0.355
C -1.374 -0.433 -2.486
H -2.260 -0.985 0.103
H -0.459 4.484 -1.051
C 0.910 -0.578 1.497
C 1.334 -1.060 3.971
H 1.245 3.307 0.063
H 1.350 -0.563 4.944
H -1.403 -1.372 -4.253
H -2.636 3.670 -1.359
C 1.283 0.602 0.587
C -0.267 -1.328 0.865
H 1.302 -3.012 4.840
H -0.403 -0.072 3.162
N 1.472 -0.040 -3.424
C 0.461 2.765 -0.467
H 1.073 0.866 3.087
H -3.053 1.226 -1.035
N -0.710 3.628 -0.575
C 0.094 1.518 0.325
H 0.080 -1.757 -0.077
S -0.924 -2.699 1.870
H 2.086 1.175 1.058
H 0.871 2.480 -1.449
H -1.846 -0.011 1.508
C 0.666 -0.139 2.951
C -1.071 0.759 -0.333
S 2.647 -0.840 -5.415
H 2.380 -1.195 3.679
C 0.475 -3.241 2.882
C -2.239 1.732 -0.519
H -0.295 1.865 1.287
C 0.533 -0.726 -4.136
C 0.682 -2.426 4.155
H -1.521 2.681 -2.308
N -0.762 -0.844 -3.686
H -2.589 2.033 0.471
N 2.644 -0.016 -3.978
N -0.604 0.268 -1.635
H 1.380 -3.294 2.275
C -1.804 2.970 -1.285
H -0.292 -2.304 4.634
C 1.022 -1.257 -5.312

FCCSSCc1cccs1, C7H9FS3

Rotational constants (GHz): 1.051, 0.514, 0.437

20
FCCSSCc1cccs1 C7H9FS3
S -0.304 -2.158 -0.474
C -1.965 -1.744 -0.392
H -3.232 -0.634 0.954
C 0.928 1.711 -2.059
H 1.693 0.939 -2.134
C 1.430 -1.169 1.496
C -1.088 -0.747 1.505
H 0.193 1.574 -2.853
C -2.244 -0.993 0.713
H -2.647 -2.091 -1.150
H 1.998 -2.099 1.439
C 0.249 1.676 -0.716
H -1.081 -0.160 2.411
S 1.398 1.749 0.692
C 0.044 -1.318 0.989
H -0.387 2.555 -0.597
H 1.411 -0.836 2.532
F 1.535 2.940 -2.256
S 2.441 0.019 0.531
H -0.372 0.786 -0.632

Cc1c(F)coc1CCc1cccc(N)c1CC(N)=O, C15H17FN2O2

Rotational constants (GHz): 0.420, 0.296, 0.262

37
Cc1c(F)coc1CCc1cccc(N)c1CC(N)=O C15H17FN2O2
H 3.103 -1.264 -0.881
C 0.205 -2.553 -0.207
H -4.089 -1.684 0.746
H 0.729 -2.655 -1.157
H -1.396 -0.732 -3.493
H 0.125 1.095 4.486
C -0.902 -0.483 -2.554
C -0.278 1.505 2.535
C 2.858 0.796 -1.426
C 1.072 -1.708 0.747
H 0.131 -0.818 -2.600
H -0.029 3.286 0.758
H -1.325 1.401 0.707
C -0.551 0.820 1.210
H -0.160 -0.310 3.514
C 2.121 1.953 -1.234
O -2.092 -2.245 0.478
H -0.891 0.603 -2.461
H 0.552 -1.597 1.699
C -3.220 -1.560 0.130
H 0.702 3.935 -0.596
C 2.524 -0.361 -0.739
F -3.810 -0.073 -1.653
C -1.132 -1.960 -0.456
N -0.108 0.686 3.600
C -1.609 -1.099 -1.395
C 0.680 0.785 0.331
C -2.960 -0.862 -0.998
H 1.989 -2.261 0.955
C 1.435 -0.379 0.135
C 1.042 1.967 -0.348
H -0.946 -0.179 1.375
H 3.701 0.802 -2.103
H 0.072 -3.553 0.207
O -0.201 2.720 2.642
H 2.383 2.863 -1.759
N 0.274 3.118 -0.195

FC(F)CSSCBr, C3H5BrF2S2

Rotational constants (GHz): 1.514, 0.478, 0.400

13
FC(F)CSSCBr C3H5BrF2S2
H 1.806 2.227 1.195
S 0.030 -0.171 1.473
S 1.770 -0.042 0.431
C -1.178 -1.707 -0.477
C -1.209 -0.344 0.163
H -1.065 0.426 -0.588
F -2.079 -1.737 -1.495
H -2.178 -0.205 0.645
C 1.996 1.724 0.254
Br 0.845 2.582 -1.064
F -1.555 -2.656 0.416
H 3.018 1.883 -0.077
H -0.202 -1.980 -0.875